## Computed conformers (isolated molecules, atoms numbered as in the SMILES, hydrogens last, ±0.4 kJ/mol)

### CC#C/C=C/C=O

{"conformer": "1", "shape": "C4-C5-C6-O7 180°", "relative_energy_kj_per_mol": 0.00}
{"conformer": "2", "shape": "C4-C5-C6-O7 0°", "relative_energy_kj_per_mol": 7.27}

13
CC#C/C=C/C=O conformer 1, 0.00 kJ/mol
C -2.078 2.224 0.918
C -1.049 1.228 0.650
C -0.198 0.400 0.418
C 0.813 -0.565 0.176
C 0.917 -1.293 -0.950
C 2.006 -2.262 -1.089
O 2.173 -2.959 -2.065
H -2.789 2.274 0.097
H -2.621 1.976 1.828
H -1.631 3.208 1.047
H 1.547 -0.715 0.961
H 0.220 -1.192 -1.770
H 2.690 -2.325 -0.223

13
CC#C/C=C/C=O conformer 2, 7.27 kJ/mol
C -1.548 -1.277 -2.469
C -0.837 -0.545 -1.428
C -0.245 0.055 -0.561
C 0.446 0.792 0.434
C 0.841 0.279 1.613
C 1.557 1.117 2.593
O 1.830 2.285 2.418
H -1.706 -2.312 -2.175
H -0.981 -1.266 -3.398
H -2.518 -0.822 -2.660
H 0.669 1.833 0.234
H 0.647 -0.754 1.869
H 1.845 0.615 3.530

### CCO[C@]1(F)CC[C@H]2[C@@H](O1)SC[C@H]2/C=C/c1ccccc1

{"conformer": "1", "shape": "C1-C2-O3-C4 -172°; C2-O3-C4-F5 -59°; C12-C13-C14-C15 -121°; C14-C15-C16-C17 -165°; O3 on C4 axial; F5 on C4 equatorial; C13 on C8 equatorial; S11 on C9 axial", "relative_energy_kj_per_mol": 0.00}
{"conformer": "2", "shape": "C1-C2-O3-C4 -174°; C2-O3-C4-F5 -59°; C12-C13-C14-C15 -4°; C14-C15-C16-C17 -13°; O3 on C4 axial; F5 on C4 equatorial; C13 on C8 equatorial; S11 on C9 axial", "relative_energy_kj_per_mol": 2.50}
{"conformer": "3", "shape": "C1-C2-O3-C4 108°; C2-O3-C4-F5 -63°; C12-C13-C14-C15 -131°; C14-C15-C16-C17 5°", "relative_energy_kj_per_mol": 4.19}
{"conformer": "4", "shape": "C1-C2-O3-C4 174°; C2-O3-C4-F5 -63°; C12-C13-C14-C15 -3°; C14-C15-C16-C17 17°", "relative_energy_kj_per_mol": 9.31}
{"conformer": "5", "shape": "C1-C2-O3-C4 114°; C2-O3-C4-F5 -58°; C12-C13-C14-C15 -123°; C14-C15-C16-C17 11°", "relative_energy_kj_per_mol": 11.46}

### CCO[C@]1(F)CC[C@H]2[C@@H](O1)SC[C@H]2/C=C\c1ccccc1

{"conformer": "1", "shape": "C1-C2-O3-C4 173°; C2-O3-C4-F5 -67°; C12-C13-C14-C15 -117°; C14-C15-C16-C17 49°", "relative_energy_kj_per_mol": 0.00}
{"conformer": "2", "shape": "C1-C2-O3-C4 172°; C2-O3-C4-F5 -68°; C12-C13-C14-C15 -128°; C14-C15-C16-C17 -129°", "relative_energy_kj_per_mol": 0.58}
{"conformer": "3", "shape": "C1-C2-O3-C4 110°; C2-O3-C4-F5 -60°; C12-C13-C14-C15 -123°; C14-C15-C16-C17 -45°", "relative_energy_kj_per_mol": 3.47}
{"conformer": "4", "shape": "C1-C2-O3-C4 172°; C2-O3-C4-F5 -63°; C12-C13-C14-C15 -131°; C14-C15-C16-C17 -40°", "relative_energy_kj_per_mol": 3.80}
{"conformer": "5", "shape": "C1-C2-O3-C4 108°; C2-O3-C4-F5 -60°; C12-C13-C14-C15 -130°; C14-C15-C16-C17 57°", "relative_energy_kj_per_mol": 5.46}

### NCC(=O)C[C@H](O)CF

{"conformer": "1", "shape": "H10-N1-C2-C3 58°; N1-C2-C3-O4 3°; C2-C3-C5-C6 -169°; C3-C5-C6-O7 -64°; C5-C6-O7-H17 62°; hydrogen bond O7-H···O4 2.09 Å", "relative_energy_kj_per_mol": 0.00}
{"conformer": "2", "shape": "H10-N1-C2-C3 31°; N1-C2-C3-O4 -16°; C2-C3-C5-C6 -178°; C3-C5-C6-O7 -62°; C5-C6-O7-H17 65°; hydrogen bond O7-H···O4 2.12 Å", "relative_energy_kj_per_mol": 4.05}
{"conformer": "3", "shape": "H10-N1-C2-C3 77°; N1-C2-C3-O4 -136°; C2-C3-C5-C6 -80°; C3-C5-C6-O7 85°; C5-C6-O7-H17 -46°; hydrogen bond O7-H···N1 1.85 Å", "relative_energy_kj_per_mol": 4.70}
{"conformer": "4", "shape": "H10-N1-C2-C3 56°; N1-C2-C3-O4 -2°; C2-C3-C5-C6 174°; C3-C5-C6-O7 -168°; C5-C6-O7-H17 -173°", "relative_energy_kj_per_mol": 6.20}
{"conformer": "5", "shape": "H10-N1-C2-C3 57°; N1-C2-C3-O4 1°; C2-C3-C5-C6 -175°; C3-C5-C6-O7 -167°; C5-C6-O7-H17 -73°", "relative_energy_kj_per_mol": 6.22}

19
NCC(=O)C[C@H](O)CF conformer 1, 0.00 kJ/mol
N 0.750 -3.383 -0.242
C 0.942 -2.067 0.322
C 0.058 -0.964 -0.229
O -0.804 -1.197 -1.054
C 0.310 0.431 0.292
C -0.787 1.406 -0.099
O -0.864 1.576 -1.499
C -0.528 2.787 0.458
F -0.475 2.719 1.843
H 0.894 -3.348 -1.243
H -0.214 -3.666 -0.120
H 0.782 -2.103 1.402
H 1.981 -1.755 0.193
H 0.427 0.398 1.377
H 1.265 0.773 -0.119
H -1.742 1.045 0.299
H -1.089 0.710 -1.855
H 0.425 3.174 0.098
H -1.330 3.465 0.176

19
NCC(=O)C[C@H](O)CF conformer 2, 4.05 kJ/mol
N 2.032 0.539 -2.653
C 0.752 0.102 -2.139
C 0.740 0.116 -0.630
O 1.775 0.179 0.005
C -0.605 -0.003 0.043
C -0.505 0.059 1.556
O 0.268 -1.003 2.077
C -1.862 -0.084 2.207
F -2.699 0.926 1.755
H 2.759 0.278 -2.001
H 2.235 0.115 -3.546
H 0.473 -0.925 -2.418
H -0.054 0.746 -2.497
H -1.057 -0.952 -0.263
H -1.257 0.790 -0.328
H -0.076 1.024 1.844
H 1.163 -0.862 1.751
H -2.310 -1.043 1.947
H -1.774 -0.001 3.288

19
NCC(=O)C[C@H](O)CF conformer 3, 4.70 kJ/mol
N 1.559 -0.691 0.944
C 0.419 -0.483 1.835
C -0.781 0.132 1.132
O -1.396 1.027 1.669
C -1.267 -0.458 -0.180
C -0.496 -0.076 -1.456
O 0.627 -0.886 -1.685
C -0.135 1.394 -1.501
F 0.776 1.689 -0.485
H 2.023 0.192 0.773
H 2.231 -1.310 1.376
H 0.092 -1.459 2.200
H 0.637 0.146 2.699
H -1.257 -1.547 -0.117
H -2.298 -0.121 -0.280
H -1.173 -0.248 -2.296
H 1.098 -0.956 -0.833
H 0.351 1.629 -2.445
H -1.008 2.027 -1.348

19
NCC(=O)C[C@H](O)CF conformer 4, 6.20 kJ/mol
N 1.607 -3.029 0.163
C 0.745 -2.056 0.792
C 0.578 -0.737 0.053
O 1.166 -0.515 -0.983
C -0.351 0.267 0.693
C -0.385 1.619 0.011
O -1.064 2.493 0.897
C -1.104 1.567 -1.315
F -1.172 2.864 -1.819
H 2.517 -2.618 0.002
H 1.250 -3.254 -0.757
H 1.118 -1.827 1.793
H -0.249 -2.485 0.942
H -1.357 -0.160 0.738
H -0.047 0.412 1.732
H 0.637 1.967 -0.163
H -1.192 3.325 0.434
H -0.569 0.951 -2.033
H -2.128 1.217 -1.180

### c1nc2c(c3c1COCC3)CCCCCC2

{"conformer": "1", "shape": "differs in other angles", "relative_energy_kj_per_mol": 0.00}
{"conformer": "2", "shape": "differs in other angles", "relative_energy_kj_per_mol": 0.23}
{"conformer": "3", "shape": "differs in other angles", "relative_energy_kj_per_mol": 29.17}

### C#C[C@H]1CCCCCCO1

{"conformer": "1", "shape": "differs in other angles", "relative_energy_kj_per_mol": 0.00}
{"conformer": "2", "shape": "differs in other angles", "relative_energy_kj_per_mol": 4.19}
{"conformer": "3", "shape": "differs in other angles", "relative_energy_kj_per_mol": 7.63}
{"conformer": "4", "shape": "differs in other angles", "relative_energy_kj_per_mol": 8.87}
{"conformer": "5", "shape": "differs in other angles", "relative_energy_kj_per_mol": 9.54}